## Bond strengths of COC(CCN)(OC)C1CO1, computed (isolated molecules, 298.15 K, ±0.5 kcal/mol)

bond,radicals formed,bond dissociation enthalpy (kcal/mol)
C-O,[CH3] + COC([O])(CCN)C1CO1,82.0
C-C,[CH2]C(OC)(OC)C1CO1 + [CH2]N,83.5
C-N,[CH2]CC(OC)(OC)C1CO1 + [NH2],85.1
C-C,CO[C](OC)C1CO1 + [CH2]CN,86.8
C-O,C[O] + CO[C](CCN)C1CO1,87.7
C-H,COC(C[CH]N)(OC)C1CO1 + [H],90.8
C-C,CO[C](CCN)OC + [CH]1CO1,91.4
C-H,[CH2]OC(CCN)(OC)C1CO1 + [H],97.1
N-H,COC(CC[NH])(OC)C1CO1 + [H],100.1
C-H,COC([CH]CN)(OC)C1CO1 + [H],101.1
C-H,COC(CCN)(OC)[C]1CO1 + [H],104.0
C-H,COC(CCN)(OC)C1[CH]O1 + [H],104.0